Computed bond lengths and angles (gas phase, atoms numbered as in the SMILES, hydrogens last):

CC(=O)O[C@H](Br)CCC1CCC1

| bond | length (Å) |
| --- | --- |
| C1-C2 | 1.496 |
| C2=O3 | 1.198 |
| C2-O4 | 1.365 |
| O4-C5 | 1.405 |
| C5-Br6 | 1.961 |
| C5-C7 | 1.506 |
| C7-C8 | 1.525 |
| C8-C9 | 1.513 |
| C9-C10 | 1.545 |
| C10-C11 | 1.544 |
| C11-C12 | 1.544 |
| C12-C9 | 1.547 |
| C1-H13 | 1.087 |
| C1-H14 | 1.089 |
| C1-H15 | 1.084 |
| C5-H16 | 1.085 |
| C7-H17 | 1.090 |
| C7-H18 | 1.091 |
| C8-H19 | 1.094 |
| C8-H20 | 1.093 |
| C9-H21 | 1.093 |
| C10-H22 | 1.088 |
| C10-H23 | 1.091 |
| C11-H24 | 1.089 |
| C11-H25 | 1.087 |
| C12-H26 | 1.092 |
| C12-H27 | 1.088 |

| angle | value (degrees) |
| --- | --- |
| C1-C2-O3 | 126.4 |
| C1-C2-O4 | 110.2 |
| O3-C2-O4 | 123.3 |
| C2-O4-C5 | 116.3 |
| O4-C5-Br6 | 108.9 |
| O4-C5-C7 | 108.9 |
| Br6-C5-C7 | 110.4 |
| C5-C7-C8 | 111.8 |
| C7-C8-C9 | 111.6 |
| C8-C9-C10 | 118.9 |
| C8-C9-C12 | 118.5 |
| C10-C9-C12 | 88.1 |
| C9-C10-C11 | 88.4 |
| C10-C11-C12 | 88.2 |

CC(=O)O[C@H](Br)CC[C@@H]1CO1

| bond | length (Å) |
| --- | --- |
| C1-C2 | 1.496 |
| C2=O3 | 1.197 |
| C2-O4 | 1.367 |
| O4-C5 | 1.401 |
| C5-Br6 | 1.961 |
| C5-C7 | 1.510 |
| C7-C8 | 1.529 |
| C8-C9 | 1.500 |
| C9-C10 | 1.460 |
| C10-O11 | 1.430 |
| O11-C9 | 1.435 |
| C1-H12 | 1.084 |
| C1-H13 | 1.088 |
| C1-H14 | 1.088 |
| C5-H15 | 1.084 |
| C7-H16 | 1.090 |
| C7-H17 | 1.090 |
| C8-H18 | 1.092 |
| C8-H19 | 1.090 |
| C9-H20 | 1.086 |
| C10-H21 | 1.082 |
| C10-H22 | 1.083 |

| angle | value (degrees) |
| --- | --- |
| C1-C2-O3 | 126.7 |
| C1-C2-O4 | 110.1 |
| O3-C2-O4 | 123.3 |
| C2-O4-C5 | 115.8 |
| O4-C5-Br6 | 109.8 |
| O4-C5-C7 | 108.7 |
| Br6-C5-C7 | 109.3 |
| C5-C7-C8 | 112.5 |
| C7-C8-C9 | 112.9 |
| C8-C9-C10 | 121.6 |
| C8-C9-O11 | 115.8 |
| C10-C9-O11 | 59.2 |
| C9-C10-O11 | 59.5 |
| C10-O11-C9 | 61.3 |

CC(=O)O[C@H](Br)CC[SiH3]

| bond | length (Å) |
| --- | --- |
| C1-C2 | 1.495 |
| C2=O3 | 1.198 |
| C2-O4 | 1.366 |
| O4-C5 | 1.404 |
| C5-Br6 | 1.960 |
| C5-C7 | 1.509 |
| C7-C8 | 1.530 |
| C8-Si9 | 1.872 |
| C1-H10 | 1.089 |
| C1-H11 | 1.084 |
| C1-H12 | 1.087 |
| C5-H13 | 1.085 |
| C7-H14 | 1.090 |
| C7-H15 | 1.091 |
| C8-H16 | 1.093 |
| C8-H17 | 1.092 |
| Si9-H18 | 1.476 |
| Si9-H19 | 1.477 |
| Si9-H20 | 1.477 |

| angle | value (degrees) |
| --- | --- |
| C1-C2-O3 | 126.6 |
| C1-C2-O4 | 110.2 |
| O3-C2-O4 | 123.3 |
| C2-O4-C5 | 116.3 |
| O4-C5-Br6 | 109.0 |
| O4-C5-C7 | 108.8 |
| Br6-C5-C7 | 110.2 |
| C5-C7-C8 | 111.5 |
| C7-C8-Si9 | 112.7 |